## Bond dissociation enthalpies (calculated, isolated molecules, 298.15 K, some bonds left out, from a machine-learned potential, ±0.5 kcal/mol)

### CC(=O)Nc1ccc(C(F)(F)F)nn1

bond	radicals formed	bond dissociation enthalpy (kcal/mol)
C-C	[CH3] + O=[C]Nc1ccc(C(F)(F)F)nn1	90.1
C-N	C[C]=O + [NH]c1ccc(C(F)(F)F)nn1	89.8
C-N	CC([NH])=O + FC(F)(F)c1cc[c]nn1	113.7
C-C	CC(=O)Nc1cc[c]nn1 + F[C](F)F	105.4
C-F	CC(=O)Nc1ccc([C](F)F)nn1 + [F]	119.3
C-H	[CH2]C(=O)Nc1ccc(C(F)(F)F)nn1 + [H]	98.1
N-H	CC(=O)[N]c1ccc(C(F)(F)F)nn1 + [H]	106.0
C-H	CC(=O)Nc1[c]cc(C(F)(F)F)nn1 + [H]	113.4
C-H	CC(=O)Nc1c[c]c(C(F)(F)F)nn1 + [H]	113.4

### COCO[N+](=O)[O-]

bond	radicals formed	bond dissociation enthalpy (kcal/mol)
C-O	[CH3] + [O]CO[N+](=O)[O-]	84.3
C-O	C[O] + [CH2]O[N+](=O)[O-]	90.1
C-O	[CH2]OC + [O][N+](=O)[O-]	83.8
C-H	[CH2]OCO[N+](=O)[O-] + [H]	98.2
N-O	COC[O] + O=[N+][O-]	38.6